## Calculated electron affinities of radicals (isolated molecules, 298.15 K, ±0.03 eV)

radical,anion,electron affinity (eV)
CN(C)C(F)[N]C(=O)c1ccccc1,CN(C)C(F)[N-]C(=O)c1ccccc1,3.421
CN(C)[C](NC(=O)c1ccccc1)C(=O)O,CN(C)[C-](NC(=O)c1ccccc1)C(=O)O,1.997
CN(C)C([N]C(=O)c1ccccc1)C(=O)O,CN(C)C([N-]C(=O)c1ccccc1)C(=O)O,3.800
CN(C)C([N]C(=O)c1ccccc1)C(C)(C)C,CN(C)C([N-]C(=O)c1ccccc1)C(C)(C)C,3.045
CN(C)C([N]C(=O)c1ccccc1)C(F)(F)F,CN(C)C([N-]C(=O)c1ccccc1)C(F)(F)F,3.474
CN(C)C([N]C(=O)c1ccccc1)[N+](=O)[O-],CN(C)C([N-]C(=O)c1ccccc1)[N+](=O)[O-],3.761
CN(C)C([O])NC(=O)c1ccccc1,CN(C)C([O-])NC(=O)c1ccccc1,2.888
CN(C)C(O)[N]C(=O)c1ccccc1,CN(C)C(O)[N-]C(=O)c1ccccc1,3.380
CN(C)C([S])NC(=O)c1ccccc1,CN(C)C([S-])NC(=O)c1ccccc1,2.672
CN(C)C[N]C(=O)c1ccccc1,CN(C)C[N-]C(=O)c1ccccc1,3.001
COC(=O)[C](Br)NC(=O)c1ccccc1,COC(=O)[C-](Br)NC(=O)c1ccccc1,2.047
COC(=O)C(Br)[N]C(=O)c1ccccc1,COC(=O)C(Br)[N-]C(=O)c1ccccc1,3.615
COC(=O)[C](C#N)NC(=O)c1ccccc1,COC(=O)[C-](C#N)NC(=O)c1ccccc1,2.671
COC(=O)C(C#N)[N]C(=O)c1ccccc1,COC(=O)C(C#N)[N-]C(=O)c1ccccc1,3.795
COC(=O)[C](C)NC(=O)c1ccccc1,COC(=O)[C-](C)NC(=O)c1ccccc1,1.612
COC(=O)C(C)[N]C(=O)c1ccccc1,COC(=O)C(C)[N-]C(=O)c1ccccc1,3.153
COC(=O)[C](C=O)NC(=O)c1ccccc1,COC(=O)[C-](C=O)NC(=O)c1ccccc1,2.693
COC(=O)C(C=O)[N]C(=O)c1ccccc1,COC(=O)C(C=O)[N-]C(=O)c1ccccc1,3.521